Calculated conformers (gas phase, atoms numbered as in the SMILES, hydrogens last, from a machine-learned potential, ±0.004 eV)

CC#C/C=C/COC

| conformer | shape | ΔE (eV) |
| --- | --- | --- |
| 1 | C4-C5-C6-O7 0°; C5-C6-O7-C8 180° | 0.000 |
| 2 | C4-C5-C6-O7 122°; C5-C6-O7-C8 -70° | 0.002 |
| 3 | C4-C5-C6-O7 125°; C5-C6-O7-C8 176° | 0.019 |
| 4 | C4-C5-C6-O7 -117°; C5-C6-O7-C8 -74° | 0.065 |

CC#C/C=C/COc1ccccc1

| conformer | shape | ΔE (eV) |
| --- | --- | --- |
| 1 | C4-C5-C6-O7 0°; C5-C6-O7-C8 -180°; C6-O7-C8-C9 180° | 0.000 |
| 2 | C4-C5-C6-O7 1°; C5-C6-O7-C8 83°; C6-O7-C8-C9 171° | 0.004 |
| 3 | C4-C5-C6-O7 123°; C5-C6-O7-C8 176°; C6-O7-C8-C9 2° | 0.008 |
| 4 | C4-C5-C6-O7 -136°; C5-C6-O7-C8 75°; C6-O7-C8-C9 2° | 0.024 |
| 5 | C4-C5-C6-O7 137°; C5-C6-O7-C8 -76°; C6-O7-C8-C9 -179° | 0.024 |

CC#C/C=C\CS

| conformer | shape | ΔE (eV) |
| --- | --- | --- |
| 1 | C4-C5-C6-S7 112°; C5-C6-S7-H15 -60° | 0.000 |
| 2 | C4-C5-C6-S7 -114°; C5-C6-S7-H15 -66° | 0.048 |
| 3 | C4-C5-C6-S7 115°; C5-C6-S7-H15 163° | 0.064 |
| 4 | C4-C5-C6-S7 -115°; C5-C6-S7-H15 -163° | 0.064 |

CC#C/C=C/Cc1ccc(C#N)cc1

| conformer | shape | ΔE (eV) |
| --- | --- | --- |
| 1 | C4-C5-C6-C7 -119°; C5-C6-C7-C8 -133° | 0.000 |
| 2 | C4-C5-C6-C7 -120°; C5-C6-C7-C8 -125° | 0.000 |
| 3 | C4-C5-C6-C7 0°; C5-C6-C7-C8 89° | 0.001 |
| 4 | C4-C5-C6-C7 120°; C5-C6-C7-C8 98° | 0.009 |
| 5 | C4-C5-C6-C7 121°; C5-C6-C7-C8 97° | 0.010 |

CC#C/C=C\Cc1ccc(C#N)cc1

| conformer | shape | ΔE (eV) |
| --- | --- | --- |
| 1 | C4-C5-C6-C7 -107°; C5-C6-C7-C8 57° | 0.000 |
| 2 | C4-C5-C6-C7 -105°; C5-C6-C7-C8 -114° | 0.000 |
| 3 | C4-C5-C6-C7 -107°; C5-C6-C7-C8 63° | 0.000 |
| 4 | C4-C5-C6-C7 105°; C5-C6-C7-C8 113° | 0.000 |
| 5 | C4-C5-C6-C7 105°; C5-C6-C7-C8 -65° | 0.001 |

CC#C/C=C/Cc1ccc(OC)cc1

| conformer | shape | ΔE (eV) |
| --- | --- | --- |
| 1 | C4-C5-C6-C7 -1°; C5-C6-C7-C8 89°; C9-C10-O11-C12 1° | 0.000 |
| 2 | C4-C5-C6-C7 1°; C5-C6-C7-C8 83°; C9-C10-O11-C12 180° | 0.000 |
| 3 | C4-C5-C6-C7 119°; C5-C6-C7-C8 123°; C9-C10-O11-C12 0° | 0.004 |
| 4 | C4-C5-C6-C7 120°; C5-C6-C7-C8 114°; C9-C10-O11-C12 0° | 0.006 |
| 5 | C4-C5-C6-C7 119°; C5-C6-C7-C8 -47°; C9-C10-O11-C12 -1° | 0.007 |